**Computed conformers (gas phase, atoms numbered as in the SMILES, hydrogens last, machine-learned potential, ±0.1 kcal/mol)**

**CO[C@@H](O)CCN**

conformer,shape,relative energy (kcal/mol)
1,C1-O2-C3-O4 65°; O2-C3-O4-H12 79°; O2-C3-C5-C6 -47°; C3-C5-C6-N7 -44°; C5-C6-N7-H17 -150°; hydrogen bond O4-H···N7 1.99 Å,0.00
2,C1-O2-C3-O4 62°; O2-C3-O4-H12 140°; O2-C3-C5-C6 -177°; C3-C5-C6-N7 70°; C5-C6-N7-H17 -170°; hydrogen bond O4-H···N7 1.89 Å,0.86
3,C1-O2-C3-O4 69°; O2-C3-O4-H12 64°; O2-C3-C5-C6 64°; C3-C5-C6-N7 64°; C5-C6-N7-H17 -172°,2.28
4,C1-O2-C3-O4 65°; O2-C3-O4-H12 68°; O2-C3-C5-C6 59°; C3-C5-C6-N7 -82°; C5-C6-N7-H17 60°; hydrogen bond N7-H···O2 2.22 Å,2.38
5,C1-O2-C3-O4 66°; O2-C3-O4-H12 67°; O2-C3-C5-C6 61°; C3-C5-C6-N7 177°; C5-C6-N7-H17 -66°,2.84

18
CO[C@@H](O)CCN conformer 1, 0.00 kcal/mol
C 0.2701 -2.4187 0.4641
O 0.5082 -1.0245 0.4106
C 0.1912 -0.4740 -0.8497
O -1.1745 -0.5715 -1.1387
C 0.6743 0.9671 -0.8368
C 0.2692 1.7208 0.4266
N -1.1351 1.4546 0.7871
H 0.5648 -2.7532 1.4543
H 0.8705 -2.9415 -0.2859
H -0.7823 -2.6446 0.2950
H 0.6981 -1.0549 -1.6263
H -1.5996 0.1431 -0.6392
H 1.7612 0.9820 -0.9248
H 0.2586 1.4528 -1.7194
H 0.3822 2.7890 0.2474
H 0.9444 1.4523 1.2394
H -1.5363 2.2474 1.2664
H -1.1651 0.6738 1.4300

18
CO[C@@H](O)CCN conformer 2, 0.86 kcal/mol
C 0.0778 -1.1775 -2.6871
O 0.7533 -0.8899 -1.4776
C 0.0168 -0.0451 -0.6457
O -1.1909 -0.6624 -0.2845
C 0.9011 0.2771 0.5432
C 0.2139 1.1456 1.5858
N -0.8331 0.3738 2.2706
H 0.7558 -1.7712 -3.2924
H -0.1681 -0.2540 -3.2205
H -0.8384 -1.7364 -2.5022
H -0.2164 0.8760 -1.2046
H -1.3577 -0.4525 0.6508
H 1.2212 -0.6666 0.9913
H 1.7927 0.7800 0.1700
H 0.9580 1.5512 2.2759
H -0.2685 1.9936 1.0967
H -1.4050 0.9729 2.8495
H -0.4125 -0.3148 2.8811

18
CO[C@@H](O)CCN conformer 3, 2.28 kcal/mol
C 1.8470 1.3397 1.0754
O 0.4908 1.0434 0.7954
C 0.2412 -0.3337 0.7322
O 0.3464 -0.9364 2.0008
C -1.1376 -0.5088 0.1329
C -1.2301 -0.0136 -1.3005
N -0.3507 -0.8057 -2.1618
H 1.9345 2.4213 1.1082
H 2.4950 0.9471 0.2879
H 2.1531 0.9188 2.0331
H 0.9995 -0.8238 0.1195
H -0.3422 -0.5570 2.5540
H -1.3931 -1.5691 0.1804
H -1.8528 0.0341 0.7564
H -2.2784 -0.0330 -1.6170
H -0.8950 1.0214 -1.3383
H -0.3066 -0.4035 -3.0878
H -0.7210 -1.7412 -2.2708

18
CO[C@@H](O)CCN conformer 4, 2.38 kcal/mol
C 1.4108 1.9364 0.1079
O 0.4973 0.9011 0.4307
C 0.8859 -0.3444 -0.0875
O 2.0822 -0.7958 0.4960
C -0.2495 -1.3246 0.1163
C -1.5541 -0.9183 -0.5547
N -2.2901 0.0383 0.2665
H 1.0233 2.8487 0.5502
H 1.4824 2.0603 -0.9760
H 2.4011 1.7251 0.5084
H 1.1225 -0.2360 -1.1514
H 1.8934 -0.9949 1.4175
H 0.0910 -2.2813 -0.2797
H -0.4259 -1.4445 1.1885
H -1.3312 -0.5521 -1.5663
H -2.1767 -1.8053 -0.6701
H -1.7228 0.8642 0.4044
H -3.1395 0.3229 -0.2007

**CC(=O)CN[C@@H](C(=O)O)C(C)(C)C**

conformer,shape,relative energy (kcal/mol)
1,C1-C2-C4-N5 -167°; C2-C4-N5-C6 74°; C4-N5-C6-C7 79°; N5-C6-C7-O8 -155°; C6-C7-O9-H21 -4°; hydrogen bond O9-H···N5 1.93 Å,0.00
2,C1-C2-C4-N5 -165°; C2-C4-N5-C6 -162°; C4-N5-C6-C7 64°; N5-C6-C7-O8 39°; C6-C7-O9-H21 -178°,0.90
3,C1-C2-C4-N5 177°; C2-C4-N5-C6 -60°; C4-N5-C6-C7 109°; N5-C6-C7-O8 34°; C6-C7-O9-H21 179°; hydrogen bond N5-H···O8 2.26 Å,1.53
4,C1-C2-C4-N5 -167°; C2-C4-N5-C6 81°; C4-N5-C6-C7 -35°; N5-C6-C7-O8 62°; C6-C7-O9-H21 178°,2.25
5,C1-C2-C4-N5 -64°; C2-C4-N5-C6 170°; C4-N5-C6-C7 65°; N5-C6-C7-O8 41°; C6-C7-O9-H21 -179°,2.68

**NCC[C@@H](N=O)c1ccc(Cl)cc1**

conformer,shape,relative energy (kcal/mol)
1,H14-N1-C2-C3 -69°; N1-C2-C3-C4 -58°; C2-C3-C4-N5 175°; C3-C4-N5-O6 8°; C3-C4-C7-C8 112°,0.00
2,H14-N1-C2-C3 -80°; N1-C2-C3-C4 56°; C2-C3-C4-N5 61°; C3-C4-N5-O6 -104°; C3-C4-C7-C8 116°,0.22
3,H14-N1-C2-C3 -173°; N1-C2-C3-C4 -180°; C2-C3-C4-N5 -180°; C3-C4-N5-O6 -111°; C3-C4-C7-C8 -58°,0.75
4,H14-N1-C2-C3 -66°; N1-C2-C3-C4 -179°; C2-C3-C4-N5 179°; C3-C4-N5-O6 -112°; C3-C4-C7-C8 121°,0.91
5,H14-N1-C2-C3 -175°; N1-C2-C3-C4 179°; C2-C3-C4-N5 69°; C3-C4-N5-O6 -123°; C3-C4-C7-C8 124°,1.02

**C[S@@](=O)C(=O)CF**

conformer,shape,relative energy (kcal/mol)
1,C1-S2-C4-O5 56°; S2-C4-C6-F7 -179°,0.00
2,C1-S2-C4-O5 26°; S2-C4-C6-F7 -48°,2.39
3,C1-S2-C4-O5 82°; S2-C4-C6-F7 70°,2.51

12
C[S@@](=O)C(=O)CF conformer 1, 0.00 kcal/mol
C -0.6433 -0.5529 -1.7738
S 0.2273 0.8079 -0.9829
O -0.7726 1.7641 -0.4473
C 0.7822 -0.2281 0.4494
O 1.4023 -1.2367 0.2873
C 0.4036 0.3831 1.7766
F 0.8473 -0.4097 2.7960
H -1.4673 -0.8620 -1.1347
H 0.0674 -1.3617 -1.9287
H -1.0158 -0.1779 -2.7229
H 0.8483 1.3766 1.8537
H -0.6794 0.4973 1.8273

12
C[S@@](=O)C(=O)CF conformer 2, 2.39 kcal/mol
C 0.2528 -1.7557 1.0067
S -0.8779 -0.7767 0.0171
O -1.6962 0.0562 0.9325
C 0.4461 0.3755 -0.6049
O 1.6006 0.0694 -0.6909
C -0.1094 1.7420 -0.9549
F -1.2335 1.5690 -1.7305
H 0.7184 -1.1172 1.7529
H 0.9979 -2.1960 0.3490
H -0.3480 -2.5276 1.4795
H -0.3895 2.2642 -0.0409
H 0.6387 2.2969 -1.5155

12
C[S@@](=O)C(=O)CF conformer 3, 2.51 kcal/mol
C -0.3663 0.2689 1.7683
S -0.0289 1.3609 0.3714
O 1.4371 1.4674 0.2112
C -0.6361 0.1209 -0.8654
O -1.8109 0.0149 -1.0767
C 0.4510 -0.6712 -1.5702
F 1.0011 -1.5278 -0.6356
H -1.4247 0.0145 1.7587
H 0.2624 -0.6134 1.6806
H -0.1190 0.8317 2.6643
H 0.0001 -1.2549 -2.3686
H 1.2341 -0.0118 -1.9381

**NC[C@@H]1C[C@H]2CCC[C@@H]2CN1**

conformer,shape,relative energy (kcal/mol)
1,H12-N1-C2-C3 72°; N1-C2-C3-C4 -176°; C2 on C3 axial; C6 on C5 equatorial; C8 on C9 equatorial,0.00
2,H12-N1-C2-C3 -80°; N1-C2-C3-C4 176°; C2 on C3 axial; C6 on C5 equatorial; C8 on C9 equatorial,0.94
3,H12-N1-C2-C3 -66°; N1-C2-C3-C4 -63°; C2 on C3 axial; C6 on C5 equatorial; C8 on C9 equatorial,1.57
4,H12-N1-C2-C3 64°; N1-C2-C3-C4 -61°; C2 on C3 axial; C6 on C5 equatorial; C8 on C9 equatorial,1.90
5,H12-N1-C2-C3 74°; N1-C2-C3-C4 -177°,3.28

**NC[C@@H]1C[C@H]2CCC[C@H]2CN1**

conformer,shape,relative energy (kcal/mol)
1,H12-N1-C2-C3 153°; N1-C2-C3-C4 175°; C2 on C3 equatorial; C6 on C5 axial; C8 on C9 equatorial,0.00
2,H12-N1-C2-C3 69°; N1-C2-C3-C4 -175°; C2 on C3 equatorial; C6 on C5 axial; C8 on C9 equatorial,0.16
3,H12-N1-C2-C3 -156°; N1-C2-C3-C4 71°; C2 on C3 equatorial; C6 on C5 axial; C8 on C9 equatorial,0.99
4,H12-N1-C2-C3 -171°; N1-C2-C3-C4 -178°; C2 on C3 axial; C6 on C5 equatorial; C8 on C9 axial,1.14
5,H12-N1-C2-C3 59°; N1-C2-C3-C4 -61°; C2 on C3 equatorial; C6 on C5 axial; C8 on C9 equatorial,1.62